## Calculated bonds broken and formed (isolated molecules, 298.15 K, bond dissociation enthalpies in kJ/mol, machine-learned potential, ±2 kJ/mol)

NC(C(=O)O)C(=O)OCCO + F → OCF + COC(=O)C(N)C(=O)O
Broken: C-C in NC(C(=O)O)C(=O)OCCO 380.7, F-H in F 570.3
Formed: C-F in OCF 487.8, C-H in COC(=O)C(N)C(=O)O 419.7
ΔH = 951.0 - 907.5 = 43.5 kJ/mol

O=c1ccn(Cl)cc1 + C → Cn1ccc(=O)cc1 + Cl
Broken: N-Cl in O=c1ccn(Cl)cc1 179.1, C-H in C 438.0
Formed: N-C in Cn1ccc(=O)cc1 312.5, Cl-H in Cl 431.1
ΔH = 617.1 - 743.6 = -126.5 kJ/mol

Cc1ccc(CC(O)CO)cc1 + ClCl → OCC(O)Cc1ccc(Cl)cc1 + CCl
Broken: C-C in Cc1ccc(CC(O)CO)cc1 433.3, Cl-Cl in ClCl 242.0
Formed: C-Cl in OCC(O)Cc1ccc(Cl)cc1 405.4, C-Cl in CCl 349.7
ΔH = 675.3 - 755.1 = -79.8 kJ/mol

O=[N+]([O-])CCBr + BrBr → Br + O=[N+]([O-])C(Br)CBr
Broken: H-C in O=[N+]([O-])CCBr 401.9, Br-Br in BrBr 192.5
Formed: H-Br in Br 364.7, C-Br in O=[N+]([O-])C(Br)CBr 257.6
ΔH = 594.4 - 622.3 = -27.9 kJ/mol